Reaction enthalpies from bond strengths (calculated, gas phase, 298.15 K, bond dissociation enthalpies in kJ/mol, machine-learned potential, ±2 kJ/mol)

C#Cc1ccc(F)nc1 + chlorine, ClCl → hydrogen chloride, Cl + C#Cc1ccc(F)nc1Cl: ΔH -120.2 kJ/mol
  broken: H-C in C#Cc1ccc(F)nc1 459.3, Cl-Cl in chlorine, ClCl 242.0
  formed: H-Cl in hydrogen chloride, Cl 431.1, C-Cl in C#Cc1ccc(F)nc1Cl 390.4